**Proton affinities (calculated, gas phase, 298.15 K, from a machine-learned potential, ±0.5 kcal/mol)**

FC(F)(F)c1ccc(Cc2ccccc2)nc1

ion formed	atom	proton affinity (kcal/mol)
FC(F)(F)c1ccc(Cc2ccccc2)[nH+]c1	N	223.9

FC(F)(F)c1ccc(Cl)nc1

ion formed	atom	proton affinity (kcal/mol)
FC(F)(F)c1ccc(Cl)[nH+]c1	N	207.5

FC(F)(F)c1ccc(S)nc1

ion formed	atom	proton affinity (kcal/mol)
FC(F)(F)c1ccc(S)[nH+]c1	N	211.7
FC(F)(F)c1ccc([SH2+])nc1	S	179.5